Electron affinities of radicals, calculated (isolated molecules, 298.15 K, ±0.5 kcal/mol)

radical: anion, electron affinity (kcal/mol)
- CCC(O)(O)C[CH]C(=O)O: CCC(O)(O)C[CH-]C(=O)O, 53.1
- CCC([O])O: CCC([O-])O, 55.1
- CC([O])(O)c1cccs1: CC([O-])(O)c1cccs1, 65.2
- CCC(O)(O)CCC([O])=O: CCC(O)(O)CCC(=O)[O-], 93.3